# Conformers (computed, isolated molecules, atoms numbered as in the SMILES, hydrogens last, machine-learned potential, ±0.004 eV)

## C[C@]1([C@@H](O)c2cccnn2)CCCCS1

conformer	shape	energy above the lowest (eV)
1	C1-C2-C3-O4 -74°; C2-C3-O4-H20 106°; C2-C3-C5-C6 79°; C1 on C2 equatorial; C3 on C2 axial; hydrogen bond O4-H···N10 1.95 Å	0.000
2	C1-C2-C3-O4 -63°; C2-C3-O4-H20 103°; C2-C3-C5-C6 84°; C1 on C2 axial; C3 on C2 equatorial; hydrogen bond O4-H···N10 1.99 Å	0.040
3	C1-C2-C3-O4 178°; C2-C3-O4-H20 -45°; C2-C3-C5-C6 -96°; C1 on C2 axial; C3 on C2 equatorial	0.087
4	C1-C2-C3-O4 -58°; C2-C3-O4-H20 -165°; C2-C3-C5-C6 -80°; C1 on C2 equatorial; C3 on C2 axial	0.151
5	C1-C2-C3-O4 61°; C2-C3-O4-H20 29°; C2-C3-C5-C6 -93°; C1 on C2 axial; C3 on C2 equatorial	0.172

## N#CCC[C@H](Cl)Br

conformer	shape	energy above the lowest (eV)
1	C2-C3-C4-C5 -59°; C3-C4-C5-Cl6 -62°	0.000
2	C2-C3-C4-C5 179°; C3-C4-C5-Cl6 61°	0.014
3	C2-C3-C4-C5 -175°; C3-C4-C5-Cl6 -62°	0.041
4	C2-C3-C4-C5 -89°; C3-C4-C5-Cl6 58°	0.101
5	C2-C3-C4-C5 91°; C3-C4-C5-Cl6 63°	0.108

## C[C@H](CS)CC(N)=O

conformer	shape	energy above the lowest (eV)
1	C1-C2-C3-S4 -69°; C2-C3-S4-H15 66°; C1-C2-C5-C6 -178°; C2-C5-C6-N7 -114°; C5-C6-N7-H18 12°	0.000
2	C1-C2-C3-S4 179°; C2-C3-S4-H15 81°; C1-C2-C5-C6 66°; C2-C5-C6-N7 -106°; C5-C6-N7-H18 -1°	0.022
3	C1-C2-C3-S4 -67°; C2-C3-S4-H15 -84°; C1-C2-C5-C6 -178°; C2-C5-C6-N7 -147°; C5-C6-N7-H18 -171°	0.029
4	C1-C2-C3-S4 -64°; C2-C3-S4-H15 72°; C1-C2-C5-C6 -65°; C2-C5-C6-N7 143°; C5-C6-N7-H18 5°	0.043

## C#CCC[C@H](CO)CCl

conformer	shape	energy above the lowest (eV)
1	C2-C3-C4-C5 -56°; C3-C4-C5-C6 -54°; C4-C5-C6-O7 -54°; C5-C6-O7-H18 -167°; C4-C5-C8-Cl9 -171°	0.000
2	C2-C3-C4-C5 54°; C3-C4-C5-C6 -179°; C4-C5-C6-O7 -51°; C5-C6-O7-H18 -57°; C4-C5-C8-Cl9 59°	0.021
3	C2-C3-C4-C5 -53°; C3-C4-C5-C6 -61°; C4-C5-C6-O7 177°; C5-C6-O7-H18 -70°; C4-C5-C8-Cl9 -66°	0.064
4	C2-C3-C4-C5 -52°; C3-C4-C5-C6 -64°; C4-C5-C6-O7 65°; C5-C6-O7-H18 49°; C4-C5-C8-Cl9 64°	0.068
5	C2-C3-C4-C5 -174°; C3-C4-C5-C6 -59°; C4-C5-C6-O7 -58°; C5-C6-O7-H18 -179°; C4-C5-C8-Cl9 -66°	0.083